# Bond lengths and angles, computed (gas phase, atoms numbered as in the SMILES, hydrogens last)

## CNc1cc(OC)c(N(C)c2c(Br)noc2C#N)c(S)c1C(N)=O

bond	length (Å)
C1-N2	1.441
N2-C3	1.360
C3:C4	1.404
C4:C5	1.383
C5-O6	1.354
O6-C7	1.419
C5:C8	1.402
C8-N9	1.428
N9-C10	1.461
N9-C11	1.379
C11:C12	1.434
C12-Br13	1.856
C12:N14	1.305
N14:O15	1.376
O15:C16	1.363
C16-C17	1.415
C17#N18	1.159
C8:C19	1.399
C19-S20	1.768
C19:C21	1.405
C21-C22	1.491
C22-N23	1.353
C22=O24	1.227
C21:C3	1.421
C16:C11	1.368

angle	value (degrees)
C1-N2-C3	122.3
N2-C3-C4	119.7
N2-C3-C21	120.6
C4-C3-C21	119.6
C3-C4-C5	120.1
C4-C5-O6	123.8
C4-C5-C8	121.2
O6-C5-C8	115.0
C5-O6-C7	117.5
C5-C8-N9	119.7
C5-C8-C19	119.1
N9-C8-C19	121.2
C8-N9-C10	114.7
C8-N9-C11	117.2

## NCSC(=O)CN

bond	length (Å)
N1-C2	1.430
C2-S3	1.842
S3-C4	1.771
C4=O5	1.209
C4-C6	1.524
C6-N7	1.444

angle	value (degrees)
N1-C2-S3	116.9
C2-S3-C4	98.1
S3-C4-O5	123.0
S3-C4-C6	113.9
O5-C4-C6	123.1
C4-C6-N7	115.2

## NC(=O)[C@H](O)CBr

bond	length (Å)
N1-C2	1.346
C2=O3	1.217
C2-C4	1.526
C4-O5	1.411
C4-C6	1.515
C6-Br7	1.946

angle	value (degrees)
N1-C2-O3	124.8
N1-C2-C4	115.2
O3-C2-C4	120.0
C2-C4-O5	109.5
C2-C4-C6	107.7
O5-C4-C6	112.4
C4-C6-Br7	109.7

## O=COc1ncccn1

bond	length (Å)
O1=C2	1.193
C2-O3	1.354
O3-C4	1.382
C4:N5	1.320
N5:C6	1.335
C6:C7	1.386
C7:C8	1.386
C8:N9	1.335
N9:C4	1.320

angle	value (degrees)
O1-C2-O3	125.2
C2-O3-C4	114.8
O3-C4-N5	115.4
O3-C4-N9	115.4
N5-C4-N9	129.2
C4-N5-C6	114.9
N5-C6-C7	122.2
C6-C7-C8	116.6
C7-C8-N9	122.2
C8-N9-C4	114.9

## CC(=O)OC/C=C\B(O)O

bond	length (Å)
C1-C2	1.500
C2=O3	1.205
C2-O4	1.345
O4-C5	1.443
C5-C6	1.495
C6=C7	1.341
C7-B8	1.560
B8-O9	1.363
B8-O10	1.369

angle	value (degrees)
C1-C2-O3	125.2
C1-C2-O4	111.1
O3-C2-O4	123.7
C2-O4-C5	115.6
O4-C5-C6	110.2
C5-C6-C7	126.2
C6-C7-B8	128.3
C7-B8-O9	121.7
C7-B8-O10	121.4
O9-B8-O10	116.9

## Cc1ccc(CC(=N)CCl)cc1

bond	length (Å)
C1-C2	1.503
C2:C3	1.394
C3:C4	1.391
C4:C5	1.393
C5-C6	1.510
C6-C7	1.510
C7=N8	1.268
C7-C9	1.513
C9-Cl10	1.773
C5:C11	1.394
C11:C12	1.390
C12:C2	1.395

angle	value (degrees)
C1-C2-C3	120.8
C1-C2-C12	121.1
C3-C2-C12	118.1
C2-C3-C4	120.9
C3-C4-C5	120.8
C4-C5-C6	121.5
C4-C5-C11	118.4
C6-C5-C11	120.1
C5-C6-C7	111.7
C6-C7-N8	120.0
C6-C7-C9	113.6
N8-C7-C9	126.4
C7-C9-Cl10	113.7
C5-C11-C12	120.6